Bond dissociation enthalpy by substituent (calculated, isolated molecules, 298.15 K, from a machine-learned potential, ±2 kJ/mol)

substituent: molecule, product, bond dissociation enthalpy (kJ/mol)
phenyl: CC(C)C1CN(c2ccccc2)CCO1, CC(C)C1[CH]N(c2ccccc2)CCO1 + [H], 381.4
tert-butyl: CC(C)C1CN(C(C)(C)C)CCO1, CC(C)C1[CH]N(C(C)(C)C)CCO1 + [H], 385.1
aminomethyl: CC(C)C1CN(CN)CCO1, CC(C)C1[CH]N(CN)CCO1 + [H], 386.5
hydroxymethyl: CC(C)C1CN(CO)CCO1, CC(C)C1[CH]N(CO)CCO1 + [H], 386.8
benzyl: CC(C)C1CN(Cc2ccccc2)CCO1, CC(C)C1[CH]N(Cc2ccccc2)CCO1 + [H], 390.5
mercapto: CC(C)C1CN(S)CCO1, CC(C)C1[CH]N(S)CCO1 + [H], 396.6
methylsulfonyl: CC(C)C1CN(S(C)(=O)=O)CCO1, CC(C)C1[CH]N(S(C)(=O)=O)CCO1 + [H], 398.9
trifluoromethyl: CC(C)C1CN(C(F)(F)F)CCO1, CC(C)C1[CH]N(C(F)(F)F)CCO1 + [H], 401.5

cyano: N#CCNC(=O)c1cccc(CN)c1, [CH2]C#N + [NH]C(=O)c1cccc(CN)c1, 351.8
methoxycarbonyl: COC(=O)CNC(=O)c1cccc(CN)c1, [CH2]C(=O)OC + [NH]C(=O)c1cccc(CN)c1, 381.1
cyclopropyl: NCc1cccc(C(=O)NCC2CC2)c1, [NH]C(=O)c1cccc(CN)c1 + [CH2]C1CC1, 384.7
H: CNC(=O)c1cccc(CN)c1, [CH3] + [NH]C(=O)c1cccc(CN)c1, 390.7
chloro: NCc1cccc(C(=O)NCCl)c1, [NH]C(=O)c1cccc(CN)c1 + [CH2]Cl, 390.9
bromo: NCc1cccc(C(=O)NCBr)c1, [NH]C(=O)c1cccc(CN)c1 + [CH2]Br, 396.2
nitro: NCc1cccc(C(=O)NC[N+](=O)[O-])c1, [NH]C(=O)c1cccc(CN)c1 + [CH2][N+](=O)[O-], 401.7
tert-butyl: CC(C)(C)CNC(=O)c1cccc(CN)c1, [CH2]C(C)(C)C + [NH]C(=O)c1cccc(CN)c1, 402.3